Computed heats of reaction (gas phase, 298.15 K, ±0.6 kcal/mol)

| reaction | reaction enthalpy (kcal/mol) | ΔG (kcal/mol) | log10 K |
| --- | --- | --- | --- |
| CNC1CCCCC1S + ClCl ⇌ CNC1CCCC(Cl)C1S + Cl | -31.0 | -30.6 | 22.4 |
| NC(=O)CC#CC1CO1 + ClCl ⇌ NC(=O)C(Cl)C#CC1CO1 + Cl | -22.4 | -21.9 | 16.0 |
| OCSSCF + ClCl ⇌ OCSSC(F)Cl + Cl | -27.2 | -26.9 | 19.7 |